Geometry, calculated (isolated molecules, Å, at the energy minimum):

13
C3H7O2P
H -1.228 -2.166 2.359
H -1.163 -0.410 2.678
H 1.801 1.374 -2.647
P 1.564 0.061 -0.634
C 1.028 1.291 -1.885
C -1.255 -1.178 1.915
H -2.180 -1.027 1.366
H 0.079 1.040 -2.348
H 1.271 -1.130 -1.329
O -0.730 0.979 0.509
C 0.015 0.041 0.378
O -0.132 -1.128 1.024
H 0.932 2.253 -1.386

Structure: COC(=O)[P@H]C

18
C5H9O3P
H -1.603 0.659 -3.193
O -0.829 0.753 -0.689
H 0.350 -2.355 -0.031
H -1.083 -0.085 2.041
C 1.013 -0.002 1.502
H 0.769 1.451 3.052
H 0.168 0.686 -3.112
C -0.282 -0.762 1.747
H -0.654 -0.518 -4.145
H -0.116 -1.450 2.580
O 1.951 -0.527 0.947
H 2.047 1.831 1.865
C -0.787 -0.428 -0.938
P -0.879 -1.775 0.332
O -0.736 -0.932 -2.175
C 1.055 1.413 2.001
C -0.705 0.049 -3.223
H 0.322 1.993 1.439

Structure: COC(=O)[P@H]CC(C)=O

23
C7H13O2P
C 1.226 0.394 1.767
C -1.757 -0.799 -2.271
H 0.942 -1.725 3.295
H 2.713 -1.908 3.449
H -2.189 -1.655 -1.755
H -0.963 -0.194 0.164
H 2.087 0.205 -0.499
O 2.145 -0.531 2.091
C 1.896 -1.206 3.333
H 0.163 2.208 -1.348
H 1.881 -0.491 4.151
P 1.711 1.338 0.252
H 0.301 -1.460 -1.574
H -1.985 -0.871 -3.331
H -2.039 1.370 -2.225
C 0.027 1.611 -0.442
C -0.282 -0.589 -1.864
H -0.495 2.242 0.280
C -2.096 0.520 -1.544
H -3.024 0.576 -0.980
H 0.262 -0.036 -2.632
O 0.252 0.634 2.436
C -0.776 0.366 -0.753

Structure: COC(=O)[P@H]CC1CCC1